Calculated geometry (gas phase, Å, at the energy minimum)

N#C[C@](O)(CCl)COC(F)(F)F, C5H5ClF3NO2:

Rotational constants (GHz): 1.470, 0.404, 0.385

17
N#C[C@](O)(CCl)COC(F)(F)F C5H5ClF3NO2
N -2.6718 -1.0357 -0.9420
C -1.5592 -0.7245 -0.9645
C -0.1333 -0.3198 -1.0082
O 0.1938 0.2243 -2.2590
C 0.7538 -1.5114 -0.6563
Cl 0.6220 -2.7610 -1.9131
C 0.1105 0.8219 -0.0287
O -0.1446 0.3120 1.2791
C -0.0677 1.2221 2.2661
F 1.1397 1.7928 2.3268
F -0.3020 0.6092 3.4070
F -0.9536 2.2066 2.1163
H 0.1715 -0.4890 -2.9073
H 0.4615 -1.9517 0.2905
H 1.7896 -1.1853 -0.6247
H -0.5577 1.6488 -0.2608
H 1.1475 1.1407 -0.1213

C=Cc1cc(C)c2c(S(N)(=O)=O)c(C=O)ccc2c1CC(=O)O, C16H15NO5S:

Rotational constants (GHz): 0.392, 0.172, 0.129

38
C=Cc1cc(C)c2c(S(N)(=O)=O)c(C=O)ccc2c1CC(=O)O C16H15NO5S
C 3.9935 -1.3185 2.0986
C 2.9738 -1.8148 1.3919
C 1.8103 -1.0263 0.9554
C 1.3350 0.0158 1.7841
C 0.2806 0.8321 1.4618
C -0.2093 1.7727 2.5329
C -0.3803 0.6172 0.2080
C -1.4372 1.4322 -0.3195
S -1.5311 3.1734 0.0825
N -1.9834 3.8374 -1.3541
O -0.1999 3.6026 0.3628
O -2.6125 3.4289 0.9818
C -2.2774 0.9620 -1.3151
C -3.5391 1.6482 -1.7320
O -4.1001 1.3885 -2.7709
C -1.9894 -0.2596 -1.9512
C -0.8560 -0.9476 -1.6260
C -0.0276 -0.5448 -0.5470
C 1.1143 -1.3234 -0.1973
C 1.5458 -2.4531 -1.0906
C 0.8265 -3.7506 -0.8100
O 0.1830 -4.0039 0.1714
O 1.0155 -4.6350 -1.8124
H 4.8134 -1.9505 2.4058
H 4.0394 -0.2736 2.3739
H 2.9867 -2.8658 1.1322
H 1.7933 0.1353 2.7572
H -1.2815 1.9449 2.4705
H -0.0042 1.3269 3.5045
H 0.2838 2.7392 2.4837
H -2.6966 4.5376 -1.2030
H -1.1873 4.1932 -1.8644
H -3.9871 2.3370 -1.0041
H -2.6615 -0.6017 -2.7245
H -0.6207 -1.8480 -2.1738
H 1.4202 -2.2118 -2.1445
H 2.6100 -2.6524 -0.9670
H 0.5570 -5.4438 -1.5513

COC(=O)[C@H]1CC[C@H]1SC, C7H12O2S:

Rotational constants (GHz): 1.315, 1.146, 0.737

22
COC(=O)[C@H]1CC[C@H]1SC C7H12O2S
C 2.0898 1.2938 -1.7557
O 0.9146 1.3054 -0.9377
C 0.0411 0.3216 -1.2131
O 0.1817 -0.4572 -2.1215
C -1.0841 0.3135 -0.2205
C -2.2379 -0.6258 -0.6265
C -1.5915 -1.7536 0.2074
C -0.7841 -0.6775 0.9572
S 0.8939 -1.1188 1.3963
C 1.3606 0.3720 2.2947
H 2.6415 0.3704 -1.5973
H 1.8219 1.3763 -2.8055
H 2.6738 2.1507 -1.4395
H -1.3217 1.3327 0.0729
H -2.3471 -0.8051 -1.6918
H -3.1822 -0.2917 -0.2023
H -0.9395 -2.3665 -0.4121
H -2.2346 -2.3899 0.8089
H -1.3106 -0.3399 1.8502
H 1.3228 1.2377 1.6375
H 2.3809 0.2305 2.6433
H 0.7107 0.5212 3.1547

C=C(C)/C=C\C=C\SC, C8H12S:

Rotational constants (GHz): 4.461, 0.458, 0.423

21
C=C(C)/C=C\C=C\SC C8H12S
C -3.3362 -0.7258 -1.9245
C -2.1101 -0.4575 -1.4429
C -1.0867 0.1985 -2.3244
C -1.8187 -0.8263 -0.0601
C -0.7004 -0.6777 0.6857
C 0.5760 -0.0841 0.3477
C 1.5783 -0.0252 1.2438
S 3.1743 0.5509 0.8475
C 3.6861 1.1741 2.4589
H -4.0882 -1.2005 -1.3093
H -3.6055 -0.4753 -2.9407
H -0.2031 -0.4301 -2.4368
H -1.5053 0.3770 -3.3123
H -0.7636 1.1549 -1.9134
H -2.6525 -1.3046 0.4414
H -0.7593 -1.0553 1.7015
H 0.7436 0.3209 -0.6385
H 1.4446 -0.4099 2.2500
H 3.5987 0.3942 3.2122
H 3.0974 2.0410 2.7463
H 4.7305 1.4608 2.3679

CO[C@H]1CC[C@H]2CCC[C@@]2(S(=O)(=O)c2cccc3ncsc23)C1, C17H21NO3S2:

Rotational constants (GHz): 0.344, 0.218, 0.163

44
CO[C@H]1CC[C@H]2CCC[C@@]2(S(=O)(=O)c2cccc3ncsc23)C1 C17H21NO3S2
C 3.2232 -1.5574 -2.0633
O 2.6311 -0.4650 -1.3977
C 1.7729 -0.8612 -0.3387
C 2.5403 -1.2677 0.9098
C 1.5749 -1.5925 2.0464
C 0.6467 -0.4262 2.3762
C 1.3540 0.7687 3.0544
C 0.6968 2.0529 2.5097
C -0.4929 1.5778 1.6667
C -0.0463 0.2054 1.1437
S -1.4901 -0.7942 0.7283
O -1.0465 -2.0486 0.1787
O -2.3701 -0.7846 1.8620
C -2.2971 0.0787 -0.5797
C -3.2047 1.0772 -0.2605
C -3.8461 1.8071 -1.2681
C -3.5883 1.5463 -2.6013
C -2.6918 0.5280 -2.9362
N -2.3700 0.1675 -4.2328
C -1.5288 -0.8141 -4.2072
S -1.0456 -1.4186 -2.6537
C -2.0522 -0.2175 -1.9260
C 0.9002 0.3494 -0.0520
H 3.7914 -1.1533 -2.8965
H 3.9011 -2.1169 -1.4141
H 2.4597 -2.2419 -2.4459
H 1.1547 -1.7008 -0.6712
H 3.2084 -0.4454 1.1801
H 3.1668 -2.1362 0.7050
H 2.1317 -1.8620 2.9459
H 0.9767 -2.4612 1.7678
H -0.1425 -0.7778 3.0440
H 2.4206 0.7581 2.8329
H 1.2547 0.6891 4.1355
H 0.3722 2.7232 3.3028
H 1.4009 2.6093 1.8923
H -0.7484 2.2649 0.8604
H -1.3696 1.4459 2.3015
H -3.4188 1.2711 0.7807
H -4.5497 2.5799 -0.9953
H -4.0689 2.1031 -3.3922
H -1.1336 -1.2715 -5.1024
H 0.3475 0.6283 -0.9509
H 1.5752 1.1827 0.1608